# Calculated electron affinities of radicals (isolated molecules, 298.15 K, machine-learned potential, ±0.02 eV)

| radical | anion | electron affinity (eV) |
| --- | --- | --- |
| C=Cc1ccc([S])[nH]1 | C=Cc1ccc([S-])[nH]1 | 2.094 |
| C=CC1=CC=C(S)[N]1 | C=Cc1ccc(S)[n-]1 | 2.185 |